## Conformers (calculated, gas phase, atoms numbered as in the SMILES, hydrogens last, machine-learned potential, ±0.1 kcal/mol)

### CCOc1cc(CO)ccc1Br

conformer: shape | ΔE (kcal/mol)
1: C1-C2-O3-C4 -178°; C2-O3-C4-C5 -2°; C5-C6-C7-O8 -46°; C6-C7-O8-H21 -58° | 0.00
2: C1-C2-O3-C4 180°; C2-O3-C4-C5 1°; C5-C6-C7-O8 -25°; C6-C7-O8-H21 172° | 0.85
3: C1-C2-O3-C4 -77°; C2-O3-C4-C5 -5°; C5-C6-C7-O8 49°; C6-C7-O8-H21 59° | 1.16
4: C1-C2-O3-C4 178°; C2-O3-C4-C5 2°; C5-C6-C7-O8 168°; C6-C7-O8-H21 177° | 1.42

### NC(=O)O

1: H5-N1-C2-O3 12°; N1-C2-O4-H7 -178° | 0.00
2: H5-N1-C2-O3 -149°; N1-C2-O4-H7 10° | 6.89

### [N-]=[N+]=C[C@H]1CCC[C@@H]1CN

1: N2-C3-C4-C5 136°; C7-C8-C9-N10 65°; C8-C9-N10-H22 -67° | 0.00
2: N2-C3-C4-C5 141°; C7-C8-C9-N10 -58°; C8-C9-N10-H22 81° | 0.02
3: N2-C3-C4-C5 -29°; C7-C8-C9-N10 -179°; C8-C9-N10-H22 178° | 0.45
4: N2-C3-C4-C5 -55°; C7-C8-C9-N10 65°; C8-C9-N10-H22 61° | 0.52
5: N2-C3-C4-C5 3°; C7-C8-C9-N10 64°; C8-C9-N10-H22 65° | 1.04